# Computed vibrations (gas phase, harmonic)

## CN(/C=C\S(C)(=O)=O)CS(C)(=O)=O, C6H13NO4S2

Frequencies (harmonic, cm-1): 43, 55, 70, 89, 131, 166, 210, 223, 230, 240, 252, 257, 290, 305, 332, 349, 372, 417, 462, 487, 505, 523, 534, 664, 686, 693, 751, 796, 804, 881, 928, 952, 974, 979, 987, 994, 1102, 1148, 1158, 1169, 1183, 1245, 1295, 1320, 1338, 1353, 1360, 1375, 1421, 1440, 1453, 1460, 1462, 1465, 1473, 1488, 1508, 1523, 1675, 3042, 3044, 3050, 3062, 3121, 3138, 3144, 3155, 3160, 3166, 3168, 3178, 3216
Zero-point energy: 536 kJ/mol
Entropy at 298.15 K (vibrations below 60 cm^-1 counted as 60): 505.8 J/(mol K)
Rotational constants (GHz): 1.377, 0.354, 0.340

## C=Cc1cnncc1S(=O)(=O)c1cc2ncncc2c(C=C)n1, C15H11N5O2S

Frequencies (harmonic, cm-1): 15, 23, 31, 55, 75, 102, 117, 121, 153, 167, 190, 203, 227, 235, 245, 286, 308, 316, 352, 382, 402, 429, 449, 476, 519, 521, 526, 545, 572, 585, 599, 642, 651, 680, 685, 749, 758, 772, 797, 827, 837, 907, 915, 924, 938, 948, 961, 973, 984, 998, 1008, 1017, 1023, 1030, 1054, 1070, 1116, 1122, 1141, 1172, 1195, 1201, 1223, 1281, 1310, 1324, 1336, 1339, 1345, 1374, 1390, 1391, 1419, 1443, 1453, 1468, 1472, 1495, 1565, 1596, 1601, 1605, 1639, 1674, 1675, 3154, 3163, 3182, 3191, 3198, 3198, 3209, 3216, 3228, 3249, 3263
Zero-point energy: 640 kJ/mol
Entropy at 298.15 K (vibrations below 60 cm^-1 counted as 60): 596.8 J/(mol K)
Rotational constants (GHz): 0.421, 0.179, 0.167

## CC(=O)Nc1nc(C(=O)Oc2nnn[nH]2)n[nH]1, C6H6N8O3

Frequencies (harmonic, cm-1): 32, 35, 41, 62, 71, 81, 106, 171, 193, 206, 319, 343, 356, 377, 390, 396, 520, 523, 615, 626, 633, 647, 718, 737, 745, 754, 758, 800, 809, 864, 973, 999, 1010, 1021, 1060, 1063, 1082, 1093, 1116, 1155, 1217, 1250, 1254, 1308, 1347, 1401, 1414, 1447, 1481, 1489, 1498, 1512, 1552, 1601, 1647, 1760, 1818, 3060, 3138, 3174, 3617, 3642, 3660
Zero-point energy: 411 kJ/mol
Entropy at 298.15 K (vibrations below 60 cm^-1 counted as 60): 517.3 J/(mol K)
Rotational constants (GHz): 1.752, 0.177, 0.161

## C#Cc1n[nH]c2cc(/C=N/O)ccc12, C10H7N3O

Frequencies (harmonic, cm-1): 53, 91, 101, 147, 157, 216, 249, 314, 338, 375, 412, 416, 438, 439, 501, 538, 562, 609, 621, 644, 675, 687, 723, 776, 790, 840, 862, 866, 961, 962, 988, 1001, 1083, 1156, 1180, 1188, 1271, 1288, 1317, 1355, 1390, 1439, 1440, 1457, 1510, 1548, 1614, 1674, 1679, 2179, 3120, 3187, 3199, 3218, 3463, 3688, 3841
Zero-point energy: 400 kJ/mol
Entropy at 298.15 K (vibrations below 60 cm^-1 counted as 60): 446.3 J/(mol K)
Rotational constants (GHz): 2.094, 0.333, 0.287

## COC(=O)N1C[C@@H](C2CC2)CC1=O, C9H13NO3

Frequencies (harmonic, cm-1): 42, 60, 72, 95, 125, 153, 165, 185, 235, 264, 310, 337, 364, 445, 465, 528, 616, 631, 711, 785, 794, 819, 835, 865, 904, 922, 949, 994, 999, 1052, 1063, 1073, 1079, 1137, 1140, 1168, 1188, 1200, 1203, 1213, 1225, 1232, 1243, 1272, 1284, 1331, 1346, 1375, 1399, 1450, 1473, 1475, 1484, 1498, 1509, 1521, 1530, 1776, 1821, 3028, 3041, 3047, 3069, 3136, 3140, 3143, 3146, 3150, 3152, 3185, 3230, 3243
Zero-point energy: 569 kJ/mol
Entropy at 298.15 K (vibrations below 60 cm^-1 counted as 60): 472.3 J/(mol K)
Rotational constants (GHz): 1.926, 0.417, 0.352